**Calculated acidities (isolated molecules, 298.15 K, machine-learned potential, ±3 kJ/mol)**

CCCC(=O)Nc1cccc(C(C)(C)C)c1:

ion formed: atom; deprotonation enthalpy (kJ/mol)
- CCCC(=O)[N-]c1cccc(C(C)(C)C)c1: N; 1454
- CC[CH-]C(=O)Nc1cccc(C(C)(C)C)c1: C; 1532

CCCC(=O)Nc1cccc(C(C)=O)c1:

- CCCC(=O)[N-]c1cccc(C(C)=O)c1: N; 1429
- [CH2-]C(=O)c1cccc(NC(=O)CCC)c1: C; 1502
- CC[CH-]C(=O)Nc1cccc(C(C)=O)c1: C; 1510